Bond lengths and angles (computed, isolated molecules, atoms numbered as in the SMILES, hydrogens last)

O=C1N[C@H](CO)[C@@H]1Br

bond	length (Å)
O1=C2	1.197
C2-N3	1.369
N3-C4	1.466
C4-C5	1.514
C5-O6	1.411
C4-C7	1.554
C7-Br8	1.924
C7-C2	1.541

angle	value (degrees)
O1-C2-N3	133.8
O1-C2-C7	135.6
N3-C2-C7	90.5
C2-N3-C4	96.6
N3-C4-C5	114.3
N3-C4-C7	86.5
C5-C4-C7	118.2
C4-C5-O6	111.1
C4-C7-Br8	118.4
C4-C7-C2	86.3
Br8-C7-C2	115.1

NC(=O)[C@H]1C[N@]1F

bond	length (Å)
N1-C2	1.355
C2=O3	1.214
C2-C4	1.499
C4-C5	1.484
C5-N6	1.466
N6-F7	1.421
N6-C4	1.473

angle	value (degrees)
N1-C2-O3	124.5
N1-C2-C4	114.8
O3-C2-C4	120.7
C2-C4-C5	121.6
C2-C4-N6	116.6
C5-C4-N6	59.4
C4-C5-N6	59.9
C5-N6-F7	107.6
C5-N6-C4	60.7
F7-N6-C4	107.3

C1C[C@H]2CCO[C@]23CNC[C@H]3C1

bond	length (Å)
C1-C2	1.528
C2-C3	1.537
C3-C4	1.529
C4-C5	1.541
C5-O6	1.430
O6-C7	1.434
C7-C8	1.531
C8-N9	1.482
N9-C10	1.480
C10-C11	1.521
C11-C12	1.513
C12-C1	1.531
C7-C3	1.520
C11-C7	1.520

angle	value (degrees)
C2-C1-C12	111.6
C1-C2-C3	114.4
C2-C3-C4	110.3
C2-C3-C7	109.7
C4-C3-C7	100.8
C3-C4-C5	102.1
C4-C5-O6	106.9
C5-O6-C7	107.7
O6-C7-C8	109.1
O6-C7-C3	102.5
O6-C7-C11	109.2
C8-C7-C3	118.8
C8-C7-C11	101.9
C3-C7-C11	115.3

C1C[C@H]2CCO[C@]23CNC[C@@H]3C1

bond	length (Å)
C1-C2	1.525
C2-C3	1.525
C3-C4	1.527
C4-C5	1.524
C5-O6	1.431
O6-C7	1.436
C7-C8	1.525
C8-N9	1.473
N9-C10	1.473
C10-C11	1.522
C11-C12	1.526
C12-C1	1.523
C7-C3	1.525
C11-C7	1.536

angle	value (degrees)
C2-C1-C12	110.4
C1-C2-C3	112.9
C2-C3-C4	115.9
C2-C3-C7	114.3
C4-C3-C7	101.2
C3-C4-C5	102.1
C4-C5-O6	106.6
C5-O6-C7	109.8
O6-C7-C8	108.6
O6-C7-C3	105.0
O6-C7-C11	109.1
C8-C7-C3	116.2
C8-C7-C11	102.7
C3-C7-C11	115.1

C1C[C@H]2CCO[C@@]23CNC[C@@H]3C1

bond	length (Å)
C1-C2	1.563
C2-C3	1.514
C3-C4	1.518
C4-C5	1.558
C5-O6	1.448
O6-C7	1.438
C7-C8	1.528
C8-N9	1.491
N9-C10	1.495
C10-C11	1.514
C11-C12	1.513
C12-C1	1.561
C7-C3	1.511
C11-C7	1.518

angle	value (degrees)
C2-C1-C12	114.7
C1-C2-C3	105.8
C2-C3-C4	131.9
C2-C3-C7	111.7
C4-C3-C7	100.2
C3-C4-C5	98.2
C4-C5-O6	108.0
C5-O6-C7	104.0
O6-C7-C8	106.0
O6-C7-C3	99.9
O6-C7-C11	116.8
C8-C7-C3	126.3
C8-C7-C11	98.0
C3-C7-C11	110.9